## Calculated conformers (isolated molecules, atoms numbered as in the SMILES, hydrogens last, ±0.004 eV)

### COc1cc(C=O)c(O)o1

conformer: shape, ΔE (eV)
- 1: C1-O2-C3-C4 1°; C4-C5-C6-O7 -180°; C5-C8-O9-H16 0°; hydrogen bond O9-H···O7 1.80 Å, 0.000
- 2: C1-O2-C3-C4 177°; C4-C5-C6-O7 -180°; C5-C8-O9-H16 0°; hydrogen bond O9-H···O7 1.81 Å, 0.086
- 3: C1-O2-C3-C4 0°; C4-C5-C6-O7 0°; C5-C8-O9-H16 -180°, 0.264
- 4: C1-O2-C3-C4 -1°; C4-C5-C6-O7 0°; C5-C8-O9-H16 -1°, 0.310

### COc1cc(S)c(C(N)=O)o1

- 1: C1-O2-C3-C4 1°; C4-C5-S6-H16 -180°; C5-C7-C8-N9 -179°; C7-C8-N9-H17 -1°, 0.000
- 2: C1-O2-C3-C4 -179°; C4-C5-S6-H16 -180°; C5-C7-C8-N9 -179°; C7-C8-N9-H17 -177°, 0.077
- 3: C1-O2-C3-C4 0°; C4-C5-S6-H16 0°; C5-C7-C8-N9 -179°; C7-C8-N9-H17 -3°, 0.130
- 4: C1-O2-C3-C4 -180°; C4-C5-S6-H16 0°; C5-C7-C8-N9 179°; C7-C8-N9-H17 178°, 0.199
- 5: C1-O2-C3-C4 179°; C4-C5-S6-H16 63°; C5-C7-C8-N9 1°; C7-C8-N9-H17 10°, 0.252

### COc1oc(C(C)=O)cc1CO

- 1: C1-O2-C3-O4 0°; O4-C5-C6-C7 -179°; C9-C10-C11-O12 -62°; C10-C11-O12-H22 -55°, 0.000
- 2: C1-O2-C3-O4 0°; O4-C5-C6-C7 -1°; C9-C10-C11-O12 -67°; C10-C11-O12-H22 -54°, 0.013
- 3: C1-O2-C3-O4 170°; O4-C5-C6-C7 -1°; C9-C10-C11-O12 109°; C10-C11-O12-H22 -51°, 0.021
- 4: C1-O2-C3-O4 0°; O4-C5-C6-C7 0°; C9-C10-C11-O12 -92°; C10-C11-O12-H22 53°, 0.034